Acidities of CC(=O)Nc1ccc2ccc(O)cc2n1, calculated (gas phase, 298.15 K, from a machine-learned potential, ±3 kJ/mol):

| ion formed | atom | deprotonation enthalpy (kJ/mol) |
| --- | --- | --- |
| CC(=O)Nc1ccc2ccc([O-])cc2n1 | O | 1414.8 |
| CC(=O)[N-]c1ccc2ccc(O)cc2n1 | N | 1453.5 |
| [CH2-]C(=O)Nc1ccc2ccc(O)cc2n1 | C | 1509.1 |